## Proton affinities (calculated, gas phase, 298.15 K, from a machine-learned potential, ±0.03 eV)

### CSC(C)(c1ccc(C(F)(F)F)cn1)N1CCCN(C)C1

{"ion_formed": "CSC(C)(c1ccc(C(F)(F)F)cn1)N1CCC[NH+](C)C1", "atom": "N", "proton_affinity_ev": 10.540}
{"ion_formed": "CSC(C)(c1ccc(C(F)(F)F)cn1)[NH+]1CCCN(C)C1", "atom": "N", "proton_affinity_ev": 10.381}
{"ion_formed": "CSC(C)(c1ccc(C(F)(F)F)c[nH+]1)N1CCCN(C)C1", "atom": "N", "proton_affinity_ev": 10.039}

### CSC(C)C1CCNC1

{"ion_formed": "CSC(C)C1CC[NH2+]C1", "atom": "N", "proton_affinity_ev": 10.187}
{"ion_formed": "C[SH+]C(C)C1CCNC1", "atom": "S", "proton_affinity_ev": 8.966}

### CSC(C)OC1CCc2nonc21

{"ion_formed": "C[SH+]C(C)OC1CCc2nonc21", "atom": "S", "proton_affinity_ev": 8.944}
{"ion_formed": "CSC(C)OC1CCc2no[nH+]c21", "atom": "N", "proton_affinity_ev": 8.867}
{"ion_formed": "CSC(C)OC1CCc2[nH+]onc21", "atom": "N", "proton_affinity_ev": 8.588}
{"ion_formed": "CSC(C)[OH+]C1CCc2nonc21", "atom": "O", "proton_affinity_ev": 8.207}

### CSC(F)(F)Nc1nnc(Sc2nnon2)c(N)n1

{"ion_formed": "CSC(F)(F)Nc1nc(N)c(Sc2nnon2)n[nH+]1", "atom": "N", "proton_affinity_ev": 9.771}
{"ion_formed": "CSC(F)(F)Nc1n[nH+]c(Sc2nnon2)c(N)n1", "atom": "N", "proton_affinity_ev": 9.292}
{"ion_formed": "CSC(F)(F)Nc1nnc(Sc2nnon2)c(N)[nH+]1", "atom": "N", "proton_affinity_ev": 9.032}
{"ion_formed": "CSC(F)(F)[NH2+]c1nnc(Sc2nnon2)c(N)n1", "atom": "N", "proton_affinity_ev": 8.516}
{"ion_formed": "CSC(F)(F)Nc1nnc(Sc2nnon2)c([NH3+])n1", "atom": "N", "proton_affinity_ev": 8.495}
{"ion_formed": "CSC(F)(F)Nc1nnc([SH+]c2nnon2)c(N)n1", "atom": "S", "proton_affinity_ev": 7.552}
{"ion_formed": "CSC(F)(F)Nc1nnc(Sc2n[nH+]on2)c(N)n1", "atom": "N", "proton_affinity_ev": 7.543}

### CSC(NC(C)=O)Sc1nnco1

{"ion_formed": "CSC(NC(C)=O)Sc1[nH+]nco1", "atom": "N", "proton_affinity_ev": 9.714}
{"ion_formed": "CSC(NC(C)=[OH+])Sc1nnco1", "atom": "O", "proton_affinity_ev": 9.331}
{"ion_formed": "C[SH+]C(NC(C)=O)Sc1nnco1", "atom": "S", "proton_affinity_ev": 8.689}

### CSC(Nc1nn[nH]n1)c1cccc([Si](C)(C)C)c1N(C)C

{"ion_formed": "CSC(Nc1nn[nH]n1)c1cccc([Si](C)(C)C)c1[NH+](C)C", "atom": "N", "proton_affinity_ev": 10.142}
{"ion_formed": "C[SH+]C(Nc1nn[nH]n1)c1cccc([Si](C)(C)C)c1N(C)C", "atom": "S", "proton_affinity_ev": 9.292}
{"ion_formed": "CSC(Nc1n[nH][nH+]n1)c1cccc([Si](C)(C)C)c1N(C)C", "atom": "N", "proton_affinity_ev": 8.623}